# Proton affinities, computed (isolated molecules, 298.15 K, from a machine-learned potential, ±0.5 kcal/mol)

## NC(=O)c1ccnc(Cc2ccccc2)c1

| ion formed | atom | proton affinity (kcal/mol) |
| --- | --- | --- |
| NC(=O)c1cc[nH+]c(Cc2ccccc2)c1 | N | 228.9 |
| NC(=[OH+])c1ccnc(Cc2ccccc2)c1 | O | 210.0 |

## NCc1cc(Br)ccn1

| ion formed | atom | proton affinity (kcal/mol) |
| --- | --- | --- |
| NCc1cc(Br)cc[nH+]1 | N | 230.8 |
| [NH3+]Cc1cc(Br)ccn1 | N | 225.0 |

## NCc1cc(C(=O)O)ccn1

| ion formed | atom | proton affinity (kcal/mol) |
| --- | --- | --- |
| NCc1cc(C(=O)O)cc[nH+]1 | N | 230.1 |
| [NH3+]Cc1cc(C(=O)O)ccn1 | N | 225.2 |
| NCc1cc(C(O)=[OH+])ccn1 | O | 194.2 |

## NCc1cc(C(F)(F)F)ccn1

| ion formed | atom | proton affinity (kcal/mol) |
| --- | --- | --- |
| NCc1cc(C(F)(F)F)cc[nH+]1 | N | 226.0 |
| [NH3+]Cc1cc(C(F)(F)F)ccn1 | N | 221.9 |

## NCc1cc(C2CC2)ccn1

| ion formed | atom | proton affinity (kcal/mol) |
| --- | --- | --- |
| NCc1cc(C2CC2)cc[nH+]1 | N | 239.8 |
| [NH3+]Cc1cc(C2CC2)ccn1 | N | 231.6 |

## NCc1cc(Cl)ccn1

| ion formed | atom | proton affinity (kcal/mol) |
| --- | --- | --- |
| NCc1cc(Cl)cc[nH+]1 | N | 230.5 |
| [NH3+]Cc1cc(Cl)ccn1 | N | 224.8 |